Computed tautomeric equilibria (gas phase, 298.15 K, ±3 kJ/mol):

tautomer A	tautomer B	ΔH (A to B) (kJ/mol)	ΔG (A to B) (kJ/mol)
OCCCC(=S)OCOc1ccccc1	OCCC=C(S)OCOc1ccccc1	57.0	52.6